## Reaction thermochemistry, calculated (gas phase, 298.15 K, from a machine-learned potential, ±2 kJ/mol)

reaction: ΔH (kJ/mol) | Gibbs energy of reaction (kJ/mol)
- BrC1NC1C1CO1 + ClCl → ClC1(C2NC2Br)CO1 + Cl: -127.6 | -125.2
- BrC1NC1C1CO1 + N → NC1NC1C1CO1 + Br: -2.9 | -0.4
- BrC1NC1C1CO1 → C1=C(C2CO2)N1 + Br: 222.5 | 173.8
- BrC1NC1C1CO1 + O → OCC(O)C1NC1Br: -101.1 | -54.1
- BrC1NC1C1CO1 + Cl → ClC1NC1C1CO1 + Br: 5.1 | 5.1
- BrC1NC1C1CO1 + ClCl → ClC1(C2CO2)NC1Br + Cl: -120.6 | -117.7